Reaction enthalpies from bond strengths, computed (gas phase, 298.15 K, bond dissociation enthalpies in kcal/mol, machine-learned potential, ±0.5 kcal/mol)

C=C(O)COC + ClCl -> C=C(O)COCCl + Cl
Broken: C-H in C=C(O)COC 97.3, Cl-Cl in ClCl 57.8
Formed: C-Cl in C=C(O)COCCl 83.6, H-Cl in Cl 103.0
ΔH = 155.1 - 186.6 = -31.5 kcal/mol